Isomers (computed, isolated molecules, 298.15 K)

C11H19NO3S4 (±1.2 kJ/mol):

| isomer | ΔH relative to the lowest isomer listed (kJ/mol) |
| --- | --- |
| O=S(=O)(N[C@H]1CCOS1)[C@H]1CS[C@H]2CCCS[C@@H]2C1 | 0 |
| O=S(=O)(N[C@H]1CCOS1)[C@H]1CS[C@@H]2CCCS[C@H]2C1 | 2 |
| O=S(=O)(N[C@H]1CCOS1)[C@@H]1CS[C@H]2CCCS[C@H]2C1 | 10 |
| O=S(=O)(N[C@H]1CCOS1)[C@H]1CS[C@H]2CCCS[C@H]2C1 | 28 |

C7H14O3S (±0.9 kJ/mol):

| isomer | ΔH relative to the lowest isomer listed (kJ/mol) |
| --- | --- |
| CC(C)[C@H](O)C(=O)C[S@](C)=O | 0 |
| CC(C)[C@H](O)C(=O)C[S@@](C)=O | 1 |

C13H21BrN4O4Si (±1.4 kJ/mol):

| isomer | ΔH relative to the lowest isomer listed (kJ/mol) |
| --- | --- |
| COC[Si@](C)(CBr)c1nnc(/C(=N/C2CCCCC2)[N+](=O)[O-])o1 | 0 |
| COC[Si@](C)(CBr)c1nnc(/C(=N\C2CCCCC2)[N+](=O)[O-])o1 | 1 |

C11H11FO3 (±3 kJ/mol):

| isomer | ΔH relative to the lowest isomer listed (kJ/mol) |
| --- | --- |
| O=C[C@H](CCC(=O)O)c1ccc(F)cc1 | 0 |
| COc1ccc(C(=O)CCC(=O)F)cc1 | 23 |
| COc1ccc(C(=O)/C=C/[C@H](O)F)cc1 | 124 |

C10H13NO2 (±1 kJ/mol):

| isomer | ΔH relative to the lowest isomer listed (kJ/mol) |
| --- | --- |
| C/N=C(/CCO)Oc1ccccc1 | 0 |
| C/N=C(\CCO)Oc1ccccc1 | 12 |

C9H18NOP (±2 kJ/mol):

| isomer | ΔH relative to the lowest isomer listed (kJ/mol) |
| --- | --- |
| C=CCCN(C)C(=O)CP(C)C | 0 |
| CO/C(CP(C)C)=N/CC1CC1 | 100 |
| C=C[C@H](O/C=C/P(C)C)N(C)C | 145 |

C10H11FO2S (±1 kJ/mol):

| isomer | ΔH relative to the lowest isomer listed (kJ/mol) |
| --- | --- |
| C/C(=C\c1ccc(F)cc1)S(C)(=O)=O | 0 |
| C/C(=C/c1ccc(F)cc1)S(C)(=O)=O | 14 |

C17H20 (±1.1 kJ/mol):

| isomer | ΔH relative to the lowest isomer listed (kJ/mol) |
| --- | --- |
| c1ccc(C[C@@H]2C=C[C@H](C3CCC3)C=C2)cc1 | 0 |
| c1ccc(C[C@@H]2C=C[C@@H](C3CCC3)C=C2)cc1 | 7 |